**Computed isomers (gas phase, 298.15 K, ±1.1 kJ/mol)**

C8H9NO2

isomer: enthalpy above the lowest of these (kJ/mol)
- C#C[C@H]1C(=O)N[C@H]1CC(C)=O: 0.0
- C#C[C@H]1C(=O)N[C@@H]1CC(C)=O: 2.4

C7H17N3S

- C[C@]1(N)C[C@H](CN)CSCN1: 0.0
- C[C@]1(N)C[C@@H](CN)CSCN1: 8.9

C11H11N3O5S

- CC(=O)Nc1cccc(/C(S)=N\O/C=N\OC(=O)O)c1: 0.0
- CC(=O)Nc1cccc(/C(S)=N/O/C=N\OC(=O)O)c1: 4.3
- CC(=O)Nc1cccc(/C(S)=N/O/C=N/OC(=O)O)c1: 10.7
- CC(=O)Nc1cccc(/C(S)=N\O/C=N/OC(=O)O)c1: 27.6

C2H4F2N2S

- NC(=S)NC(F)F: 0.0
- FCNC(=S)NF: 241.4